# Conformers of Cc1cnc(CCO)o1 (calculated, isolated molecules, atoms numbered as in the SMILES, hydrogens last, ±0.4 kJ/mol)

conformer: shape | ΔE (kJ/mol)
- 1: N4-C5-C6-C7 14°; C5-C6-C7-O8 -63°; C6-C7-O8-H18 63°; hydrogen bond O8-H···N4 2.12 Å | 0.0
- 2: N4-C5-C6-C7 120°; C5-C6-C7-O8 71°; C6-C7-O8-H18 -55° | 11.7
- 3: N4-C5-C6-C7 1°; C5-C6-C7-O8 180°; C6-C7-O8-H18 180° | 14.1
- 4: N4-C5-C6-C7 105°; C5-C6-C7-O8 178°; C6-C7-O8-H18 68° | 15.9